## Electron affinities of radicals, computed (isolated molecules, 298.15 K, ±0.8 kcal/mol)

radical,anion,electron affinity (kcal/mol)
C=C[CH]S(=O)(=O)c1cccc(NCC2CCCS2)c1S(N)(=O)=O,C=C[CH-]S(=O)(=O)c1cccc(NCC2CCCS2)c1S(N)(=O)=O,53.9
C=CCS(=O)(=O)c1cccc([N]CC2CCCS2)c1S(N)(=O)=O,C=CCS(=O)(=O)c1cccc([N-]CC2CCCS2)c1S(N)(=O)=O,73.1
C=CCS(=O)(=O)c1cccc(NCC2CCCS2)c1S([NH])(=O)=O,C=CCS(=O)(=O)c1cccc(NCC2CCCS2)c1S([NH-])(=O)=O,85.5